Calculated positions (Å) and forces (eV/Å, ±0.009), distorted molecules. Atoms in the order of the SMILES, hydrogens last

## CC(C)(C)[C@H]1CC[C@@H](CCO)C1=O

Energy above the relaxed shape: 5.686 eV

33
positions, forces
C -1.735 -0.050 1.063 0.201 -1.515 10.160
C -1.110 -1.296 0.857 3.862 -5.096 -4.836
C -2.070 -2.295 0.148 -2.869 4.936 -0.508
C -0.347 -2.132 2.006 -2.250 4.947 -1.439
C 0.022 -1.124 -0.242 1.983 1.685 1.786
C -0.205 -0.667 -1.641 -5.842 0.284 -0.509
C 1.017 0.051 -2.140 -4.287 -1.937 -6.096
C 1.513 0.698 -1.074 1.897 7.045 5.574
C 0.879 2.124 -0.913 0.729 3.672 -1.045
C 1.543 3.207 0.123 -0.027 -3.730 0.451
O 1.167 2.860 1.523 1.201 -1.076 -1.199
C 1.100 0.060 0.227 -0.331 -3.928 -3.804
O 1.784 0.080 1.186 0.611 0.531 2.908
H -2.567 -0.308 1.903 1.330 1.210 -1.922
H -1.047 0.649 1.551 -0.022 -0.024 0.336
H -2.072 0.449 0.338 -3.122 3.130 -5.992
H -1.596 -3.152 -0.170 0.710 -1.755 -1.036
H -2.727 -1.631 -0.689 2.209 -2.068 1.452
H -2.897 -2.466 0.799 -0.479 -0.857 0.846
H -1.218 -2.234 2.516 -2.138 -1.026 2.871
H 0.270 -1.407 2.502 0.986 -0.590 0.251
H -0.079 -3.044 1.638 1.521 -1.981 -0.832
H 0.698 -2.008 -0.331 -0.413 0.310 0.581
H -1.232 0.090 -1.537 2.820 -1.729 -0.731
H -0.588 -1.535 -2.280 0.698 1.342 0.588
H 1.609 -0.684 -2.521 2.172 -2.218 -0.722
H 0.755 0.594 -3.111 0.317 0.051 1.550
H 2.549 0.982 -1.021 0.780 -0.660 -0.176
H 1.034 2.804 -1.920 -0.768 -2.117 1.889
H -0.178 2.077 -0.612 0.152 0.099 -0.533
H 1.000 4.143 -0.101 1.118 -0.237 0.239
H 2.708 3.068 -0.037 -2.225 1.185 0.381
H 1.507 1.922 1.701 -0.527 2.120 -0.486

## CS[C@H]1CN1c1ccncc1

Energy above the relaxed shape: 0.204 eV

21
positions, forces
C -0.520 1.303 -2.959 -1.856 0.909 0.345
S 0.473 2.458 -1.977 -0.437 0.039 -0.588
C 0.853 1.370 -0.665 0.912 -0.504 0.186
C 0.917 1.898 0.729 -1.020 1.048 -0.698
N -0.163 1.026 0.320 -0.232 -0.180 -0.626
C -0.220 -0.294 0.762 0.245 -1.175 1.059
C -0.340 -1.400 -0.112 0.078 1.344 0.498
C -0.424 -2.669 0.432 0.124 0.729 0.332
N -0.413 -2.930 1.733 0.228 -0.107 0.446
C -0.266 -1.886 2.568 -0.476 -0.738 -0.007
C -0.171 -0.582 2.160 -0.035 1.244 -0.934
H -0.959 1.864 -3.813 0.404 -0.295 0.578
H 0.033 0.480 -3.343 0.615 -0.637 -0.206
H -1.384 0.941 -2.334 0.922 0.305 -0.570
H 1.593 0.588 -0.944 -0.660 0.394 0.459
H 1.648 1.505 1.367 0.939 -0.488 0.811
H 0.603 2.938 0.899 0.268 -0.575 -0.042
H -0.371 -1.235 -1.179 0.017 -0.076 -0.068
H -0.472 -3.495 -0.225 -0.179 -0.828 -0.485
H -0.289 -2.133 3.624 0.126 0.052 -0.065
H -0.096 0.237 2.890 0.015 -0.460 -0.429